## Heats of reaction, computed (isolated molecules, 298.15 K, machine-learned potential, ±4 kJ/mol)

{"reaction": "Sc1cccc(Cc2ccccc2)n1 + O[N+](=O)[O-] = O=[N+]([O-])c1ccc(Cc2cccc(S)n2)cc1 + O", "reaction_enthalpy_kj_per_mol": -130, "gibbs_energy_of_reaction_kj_per_mol": -123}